Computed vibrations (gas phase, harmonic):

CC(C)[C@@H]1C[C@@H](B(O)O)[C@@H](C(=O)NC(F)(F)F)c2nnccc2O1, C13H17BF3N3O4

Vibrational wavenumbers, cm⁻¹: 24, 26, 48, 54, 56, 61, 80, 85, 99, 116, 122, 161, 185, 202, 218, 238, 246, 272, 281, 307, 312, 337, 380, 386, 393, 412, 419, 458, 484, 502, 507, 532, 544, 557, 572, 585, 598, 600, 634, 643, 648, 689, 704, 768, 808, 827, 845, 864, 880, 884, 910, 929, 932, 966, 974, 987, 988, 1010, 1020, 1026, 1033, 1070, 1090, 1130, 1141, 1168, 1172, 1182, 1191, 1204, 1217, 1223, 1232, 1248, 1267, 1297, 1299, 1315, 1319, 1331, 1353, 1362, 1372, 1390, 1399, 1402, 1410, 1418, 1427, 1428, 1483, 1491, 1497, 1502, 1514, 1521, 1562, 1595, 1617, 1774, 3010, 3015, 3031, 3035, 3038, 3046, 3051, 3090, 3111, 3116, 3120, 3126, 3198, 3215, 3504, 3857, 3894
Zero-point energy: 198.0 kcal/mol
Entropy at 298.15 K (vibrations below 60 cm^-1 counted as 60): 662.8 J/(mol K)
Rotational constants (GHz): 0.261, 0.195, 0.163

CC(C)[C@@H]1C[C@@H](B(O)O)[C@H](C(=O)NC(F)(F)F)c2nnccc2O1, C13H17BF3N3O4

Vibrational wavenumbers, cm⁻¹: 21, 31, 42, 54, 72, 77, 97, 100, 116, 124, 150, 170, 203, 217, 229, 242, 248, 261, 273, 317, 342, 358, 376, 393, 418, 432, 442, 465, 481, 494, 544, 561, 572, 582, 602, 613, 621, 630, 664, 689, 734, 754, 770, 798, 816, 821, 844, 856, 872, 884, 909, 927, 933, 968, 974, 989, 992, 1009, 1026, 1042, 1054, 1075, 1102, 1127, 1143, 1154, 1173, 1186, 1205, 1227, 1228, 1230, 1233, 1243, 1268, 1295, 1302, 1315, 1321, 1338, 1345, 1356, 1376, 1389, 1399, 1410, 1418, 1425, 1436, 1443, 1478, 1490, 1495, 1509, 1514, 1516, 1587, 1599, 1627, 1738, 3014, 3023, 3036, 3038, 3042, 3046, 3058, 3110, 3114, 3116, 3119, 3126, 3198, 3216, 3276, 3551, 3846
Zero-point energy: 198.6 kcal/mol
Entropy at 298.15 K (vibrations below 60 cm^-1 counted as 60): 645.9 J/(mol K)
Rotational constants (GHz): 0.357, 0.171, 0.125

CC(C)[C@@H]1C[C@H](B(O)O)[C@H](C(=O)NC(F)(F)F)c2nnccc2O1, C13H17BF3N3O4

Vibrational wavenumbers, cm⁻¹: 29, 35, 47, 49, 64, 76, 90, 92, 113, 132, 138, 152, 169, 208, 224, 242, 249, 258, 277, 301, 312, 319, 361, 391, 413, 430, 439, 460, 480, 501, 514, 540, 546, 562, 575, 592, 608, 622, 650, 671, 692, 694, 715, 730, 759, 802, 834, 848, 855, 876, 893, 925, 933, 966, 986, 986, 987, 995, 1031, 1040, 1051, 1071, 1100, 1112, 1132, 1140, 1171, 1176, 1186, 1197, 1213, 1217, 1229, 1249, 1259, 1298, 1309, 1325, 1333, 1340, 1351, 1375, 1387, 1396, 1407, 1413, 1417, 1426, 1433, 1437, 1482, 1485, 1495, 1501, 1507, 1514, 1518, 1595, 1622, 1783, 3021, 3035, 3037, 3038, 3041, 3047, 3057, 3102, 3110, 3113, 3117, 3118, 3196, 3215, 3622, 3736, 3851
Zero-point energy: 198.1 kcal/mol
Entropy at 298.15 K (vibrations below 60 cm^-1 counted as 60): 655.2 J/(mol K)
Rotational constants (GHz): 0.297, 0.193, 0.179